Enthalpies of isomers (calculated, gas phase, 298.15 K):

**C10H12O3 (±1 kJ/mol)**

| isomer | enthalpy above the lowest of these (kJ/mol) |
| --- | --- |
| C=CO[C@H](/C=C/c1ccco1)CO | 0 |
| C=CO[C@H](/C=C\c1ccco1)CO | 5 |

**C8H13BO4S (±3 kJ/mol)**

| isomer | enthalpy above the lowest of these (kJ/mol) |
| --- | --- |
| COC(CB(O)O)(OC)c1cccs1 | 0 |
| COC(Cc1cccs1)(OC)B(O)O | 26 |

**C5H10N2O3 (±1.9 kJ/mol)**

| isomer | enthalpy above the lowest of these (kJ/mol) |
| --- | --- |
| CC(=O)OC[C@H](N)C(N)=O | 0 |
| CNC(=O)NCC(=O)OC | 22 |
| COC(=O)CC(=O)NCN | 30 |
| NCCOC(=O)NCC=O | 84 |

**C12H15N3 (±1 kJ/mol)**

| isomer | enthalpy above the lowest of these (kJ/mol) |
| --- | --- |
| C/N=C(\Cc1ccc(C#N)cc1)N(C)C | 0 |
| C/N=C(/Cc1ccc(C#N)cc1)N(C)C | 17 |